## Bond strengths (computed, isolated molecules, 298.15 K, machine-learned potential, ±0.02 eV)

### CC1=CC1CN

bond	radicals formed	bond dissociation enthalpy (eV)
C-H	CC1=[C]C1CN + [H]	4.623
C-C	[CH3] + NCC1[C]=C1	4.356
N-H	CC1=CC1C[NH] + [H]	4.318
C-H	CC1=C[C]1CN + [H]	4.266
C-H	CC1=CC1[CH]N + [H]	3.890
C-H	[CH2]C1=CC1CN + [H]	3.744
C-C	CC1=C[CH]1 + [CH2]N	3.554
C-N	[CH2]C1C=C1C + [NH2]	3.511

### C=Cc1ccc(Cc2ccccc2)nn1

bond	radicals formed	bond dissociation enthalpy (eV)
C-C	[CH]=C + [c]1ccc(Cc2ccccc2)nn1	4.925
C-H	C=Cc1ccc(Cc2cc[c]cc2)nn1 + [H]	4.897
C-H	C=Cc1ccc(Cc2c[c]ccc2)nn1 + [H]	4.881
C-H	C=Cc1ccc(Cc2[c]cccc2)nn1 + [H]	4.878
C-H	C=Cc1c[c]c(Cc2ccccc2)nn1 + [H]	4.824
C-H	[CH]=Cc1ccc(Cc2ccccc2)nn1 + [H]	4.802
C-H	C=Cc1[c]cc(Cc2ccccc2)nn1 + [H]	4.776
C-H	C=[C]c1ccc(Cc2ccccc2)nn1 + [H]	4.619
C-C	[CH2]c1ccc(C=C)nn1 + [c]1ccccc1	3.983
C-C	C=Cc1cc[c]nn1 + [CH2]c1ccccc1	3.892
C-H	C=Cc1ccc([CH]c2ccccc2)nn1 + [H]	3.647

### CCc1cccc(C(=O)CCO)c1

bond	radicals formed	bond dissociation enthalpy (eV)
C-H	CCc1c[c]cc(C(=O)CCO)c1 + [H]	4.890
C-H	CCc1[c]ccc(C(=O)CCO)c1 + [H]	4.888
C-H	CCc1cc[c]c(C(=O)CCO)c1 + [H]	4.863
C-H	CCc1[c]c(C(=O)CCO)ccc1 + [H]	4.847
O-H	CCc1cccc(C(=O)CC[O])c1 + [H]	4.661
C-C	[CH2]C + O=C(CCO)c1c[c]ccc1	4.450
C-H	[CH2]Cc1cccc(C(=O)CCO)c1 + [H]	4.419
C-C	CCc1c[c]ccc1 + O=[C]CCO	4.309
C-O	[CH2]CC(=O)c1cccc(CC)c1 + [OH]	4.183
C-H	CCc1cccc(C(=O)C[CH]O)c1 + [H]	4.122
C-H	CCc1cccc(C(=O)[CH]CO)c1 + [H]	4.078
C-H	C[CH]c1cccc(C(=O)CCO)c1 + [H]	3.803
C-C	CCc1cccc([C]=O)c1 + [CH2]CO	3.763
C-C	[CH2]C(=O)c1cccc(CC)c1 + [CH2]O	3.630
C-C	[CH3] + [CH2]c1cccc(C(=O)CCO)c1	3.380

### CS(=O)(=O)c1cc(F)nc(S)n1

bond	radicals formed	bond dissociation enthalpy (eV)
C-F	CS(=O)(=O)c1c[c]nc(S)n1 + [F]	5.460
C-H	CS(=O)(=O)c1[c]c(F)nc(S)n1 + [H]	5.192
C-H	[CH2]S(=O)(=O)c1cc(F)nc(S)n1 + [H]	4.550
S-H	CS(=O)(=O)c1cc(F)nc([S])n1 + [H]	3.907
C-S	CS(=O)(=O)c1cc(F)n[c]n1 + [SH]	3.845
C-S	C[S](=O)=O + Fc1c[c]nc(S)n1	3.240
C-S	[CH3] + O=[S](=O)c1cc(F)nc(S)n1	3.211

### CCc1cc(OC)nc(Br)n1

bond	radicals formed	bond dissociation enthalpy (eV)
C-H	CCc1[c]c(OC)nc(Br)n1 + [H]	5.046
C-O	CCc1c[c]nc(Br)n1 + C[O]	4.650
C-H	[CH2]Cc1cc(OC)nc(Br)n1 + [H]	4.427
C-C	[CH2]C + COc1c[c]nc(Br)n1	4.415
C-H	[CH2]Oc1cc(CC)nc(Br)n1 + [H]	4.307
C-H	C[CH]c1cc(OC)nc(Br)n1 + [H]	3.837
C-O	CCc1cc([O])nc(Br)n1 + [CH3]	3.531
C-C	[CH3] + [CH2]c1cc(OC)nc(Br)n1	3.501
C-Br	CCc1cc(OC)n[c]n1 + [Br]	3.379

### CC(=O)NN1CCC(C(F)(F)F)CC1

bond	radicals formed	bond dissociation enthalpy (eV)
C-F	CC(=O)NN1CCC([C](F)F)CC1 + [F]	5.543
C-H	CC(=O)NN1C[CH]C(C(F)(F)F)CC1 + [H]	4.396
C-C	CC(=O)NN1CC[CH]CC1 + F[C](F)F	4.353
C-H	CC(=O)NN1CC[C](C(F)(F)F)CC1 + [H]	4.347
C-H	[CH2]C(=O)NN1CCC(C(F)(F)F)CC1 + [H]	4.257
C-H	CC(=O)NN1[CH]CC(C(F)(F)F)CC1 + [H]	4.070
C-C	[CH3] + O=[C]NN1CCC(C(F)(F)F)CC1	3.780
N-H	CC(=O)[N]N1CCC(C(F)(F)F)CC1 + [H]	3.678
C-N	C[C]=O + [NH]N1CCC(C(F)(F)F)CC1	3.298
N-N	CC([NH])=O + FC(F)(F)C1CC[N]CC1	3.142

### Sc1ccc2ccc(Cc3ccccc3)nc2c1

bond	radicals formed	bond dissociation enthalpy (eV)
C-H	Sc1[c]c2nc(Cc3ccccc3)ccc2cc1 + [H]	4.985
C-H	Sc1[c]cc2ccc(Cc3ccccc3)nc2c1 + [H]	4.927
C-H	Sc1ccc2c[c]c(Cc3ccccc3)nc2c1 + [H]	4.915
C-H	Sc1c[c]c2ccc(Cc3ccccc3)nc2c1 + [H]	4.894
C-H	Sc1ccc2ccc(Cc3cc[c]cc3)nc2c1 + [H]	4.893
C-H	Sc1ccc2ccc(Cc3[c]cccc3)nc2c1 + [H]	4.878
C-H	Sc1ccc2ccc(Cc3c[c]ccc3)nc2c1 + [H]	4.877
C-H	Sc1ccc2[c]cc(Cc3ccccc3)nc2c1 + [H]	4.871
C-C	[CH2]c1ccc2ccc(S)cc2n1 + [c]1ccccc1	3.989
C-S	[SH] + [c]1ccc2ccc(Cc3ccccc3)nc2c1	3.820
C-C	Sc1ccc2cc[c]nc2c1 + [CH2]c1ccccc1	3.769
C-H	Sc1ccc2ccc([CH]c3ccccc3)nc2c1 + [H]	3.542
S-H	[S]c1ccc2ccc(Cc3ccccc3)nc2c1 + [H]	3.503